# Calculated electron affinities of radicals (gas phase, 298.15 K, from a machine-learned potential, ±1.9 kJ/mol)

radical	anion	electron affinity (kJ/mol)
CN(C[S])N=O	CN(C[S-])N=O	264.1
CC(C)(C=O)CC([NH])=O	CC(C)(C=O)CC([NH-])=O	309.5